## Tautomeric equilibria (computed, gas phase, 298.15 K, ±1.4 kJ/mol)

tautomer A: tautomer B, ΔH (A to B) (kJ/mol), ΔG (A to B) (kJ/mol), B at equilibrium (%)
CC(O)(O)C(=N)O: CC(O)(O)C(N)=O, -54, -56, >99